## Isomers (calculated, gas phase, 298.15 K, from a machine-learned potential, ±0.01 eV)

### C10H14N4O5S2

isomer,enthalpy above the lowest of these (eV)
CC(=O)N(C(=O)Nc1ccc[nH]1)[C@@H]1O[C@H](S(N)(=O)=O)CS1,0.000
CC(=O)N(C(=O)Nc1ccc[nH]1)[C@@H]1O[C@@H](S(N)(=O)=O)CS1,0.167

### C8H9NO4

isomer,enthalpy above the lowest of these (eV)
CC(=O)O/C=C/C=C/C=C/[N+](=O)[O-],0.000
CC(=O)O/C=C/C=C\C=C\[N+](=O)[O-],0.058
CC(=O)O/C=C/C=C/C=C\[N+](=O)[O-],0.081
CC(=O)O/C=C/C=C\C=C/[N+](=O)[O-],0.176

### C7H13FSi

isomer,enthalpy above the lowest of these (eV)
FC[C@@H]1CCC=C[C@H]1[SiH3],0.000
FC[C@@H]1CCC=C[C@@H]1[SiH3],0.010

### C8H13NO2

isomer,enthalpy above the lowest of these (eV)
C=CCCC(=O)/N=C/CCO,0.000
C=CCCC(=O)/N=C\CCO,0.065

### C13H13N7O2

isomer,enthalpy above the lowest of these (eV)
C#Cc1cnc(N/C(=N\O)c2nncc(C)n2)nc1CCO,0.000
C#Cc1cnc(N/C(=N/O)c2nncc(C)n2)nc1CCO,0.176

### C5H5F5O2

isomer,enthalpy above the lowest of these (eV)
O/C(=C\OC(F)(F)F)CC(F)F,0.000
O/C(=C/OC(F)(F)F)CC(F)F,0.113